Bond strengths, computed (isolated molecules, 298.15 K, ±1.9 kJ/mol)

COC(=O)c1cncs1:

bond,radicals formed,bond dissociation enthalpy (kJ/mol)
C-O,[CH3] + [O]C(=O)c1cncs1,373.7
C-O,C[O] + O=[C]c1cncs1,416.2
C-H,[CH2]OC(=O)c1cncs1 + [H],416.4
C-H,COC(=O)c1cn[c]s1 + [H],466.7
C-C,CO[C]=O + [c]1cncs1,470.1
C-H,COC(=O)c1[c]ncs1 + [H],482.6

CS(=O)(=O)c1cncs1:

bond,radicals formed,bond dissociation enthalpy (kJ/mol)
C-S,[CH3] + O=[S](=O)c1cncs1,306.2
C-S,C[S](=O)=O + [c]1cncs1,357.3
C-H,[CH2]S(=O)(=O)c1cncs1 + [H],435.8
C-H,CS(=O)(=O)c1cn[c]s1 + [H],467.7
C-H,CS(=O)(=O)c1[c]ncs1 + [H],485.4

Cc1cncs1:

bond,radicals formed,bond dissociation enthalpy (kJ/mol)
C-H,[CH2]c1cncs1 + [H],369.1
C-C,[CH3] + [c]1cncs1,458.1
C-H,Cc1cn[c]s1 + [H],464.5
C-H,Cc1[c]ncs1 + [H],478.8

Clc1cncs1:

bond,radicals formed,bond dissociation enthalpy (kJ/mol)
C-Cl,[Cl] + [c]1cncs1,408.3
C-H,Clc1cn[c]s1 + [H],463.8
C-H,Clc1[c]ncs1 + [H],484.9

FC(F)(F)c1cncs1:

bond,radicals formed,bond dissociation enthalpy (kJ/mol)
C-H,FC(F)(F)c1cn[c]s1 + [H],468.8
C-C,F[C](F)F + [c]1cncs1,473.4
C-H,FC(F)(F)c1[c]ncs1 + [H],484.8
C-F,[F] + F[C](F)c1cncs1,493.5

FC(F)c1cncs1:

bond,radicals formed,bond dissociation enthalpy (kJ/mol)
C-H,F[C](F)c1cncs1 + [H],393.2
C-F,[F] + F[CH]c1cncs1,447.3
C-C,F[CH]F + [c]1cncs1,460.6
C-H,FC(F)c1cn[c]s1 + [H],468.0
C-H,FC(F)c1[c]ncs1 + [H],480.3

FCc1cncs1:

bond,radicals formed,bond dissociation enthalpy (kJ/mol)
C-H,F[CH]c1cncs1 + [H],360.8
C-F,[F] + [CH2]c1cncs1,399.4
C-C,[CH2]F + [c]1cncs1,449.5
C-H,FCc1cn[c]s1 + [H],466.2
C-H,FCc1[c]ncs1 + [H],484.7

N#CCc1cncs1:

bond,radicals formed,bond dissociation enthalpy (kJ/mol)
C-H,N#C[CH]c1cncs1 + [H],337.0
C-C,[CH2]C#N + [c]1cncs1,414.0
C-C,[C]#N + [CH2]c1cncs1,433.6
C-H,N#CCc1cn[c]s1 + [H],467.1
C-H,N#CCc1[c]ncs1 + [H],480.1